Relaxed molecules, computed positions (Å). Atoms in the order of the SMILES, hydrogens last

# O=C(CF)CBr

O1: at (0.336, -1.613, 0.922)
C2: at (0.182, -0.569, 0.335)
C3: at (0.127, -0.559, -1.179)
F4: at (0.358, 0.706, -1.679)
C5: at (0.009, 0.740, 1.061)
Br6: at (-1.842, 1.291, 0.848)
H7: at (-0.861, -0.888, -1.503)
H8: at (0.885, -1.238, -1.561)
H9: at (0.616, 1.531, 0.635)
H10: at (0.188, 0.601, 2.120)

# C=C(/C=C/OC)OC(C)=O

C3=C4 E: C2 and O5 on opposite sides

C1: at (-0.864, -2.381, -0.346)
C2: at (-0.576, -1.114, -0.049)
C3: at (0.645, -0.655, 0.585)
C4: at (0.835, 0.625, 0.935)
O5: at (1.926, 1.159, 1.516)
C6: at (2.997, 0.266, 1.765)
O7: at (-1.540, -0.132, -0.302)
C8: at (-1.424, 0.537, -1.485)
C9: at (-2.496, 1.578, -1.594)
O10: at (-0.576, 0.306, -2.298)
H11: at (-0.157, -3.163, -0.116)
H12: at (-1.797, -2.640, -0.820)
H13: at (1.398, -1.409, 0.758)
H14: at (0.078, 1.377, 0.772)
H15: at (3.787, 0.858, 2.214)
H16: at (2.690, -0.525, 2.452)
H17: at (3.351, -0.180, 0.834)
H18: at (-2.426, 2.067, -2.558)
H19: at (-2.377, 2.308, -0.795)
H20: at (-3.474, 1.116, -1.472)

# CN(C)[C@H]1C=CCC[C@H]1C(=O)O

C1: at (1.498, -0.726, 1.983)
N2: at (0.152, -0.336, 1.564)
C3: at (-0.821, -1.075, 2.364)
C4: at (-0.006, -0.543, 0.105)
C5: at (-1.438, -0.431, -0.355)
C6: at (-1.788, 0.069, -1.543)
C7: at (-0.816, 0.581, -2.561)
C8: at (0.617, 0.222, -2.189)
C9: at (0.866, 0.438, -0.699)
C10: at (0.673, 1.922, -0.350)
O11: at (0.885, 2.786, -1.162)
O12: at (0.319, 2.211, 0.901)
H13: at (1.593, -0.577, 3.056)
H14: at (2.247, -0.111, 1.494)
H15: at (1.701, -1.780, 1.753)
H16: at (-0.544, -0.984, 3.412)
H17: at (-0.840, -2.142, 2.103)
H18: at (-1.817, -0.662, 2.247)
H19: at (0.349, -1.562, -0.126)
H20: at (-2.215, -0.819, 0.287)
H21: at (-2.841, 0.105, -1.796)
H22: at (-1.067, 0.169, -3.540)
H23: at (-0.918, 1.664, -2.647)
H24: at (0.808, -0.828, -2.420)
H25: at (1.317, 0.825, -2.763)
H26: at (1.918, 0.230, -0.498)
H27: at (0.164, 1.355, 1.383)